Conformers of C[Si](C)(C)[C@@H]1CC[C@@H]([C@@H](B(O)O)c2nnsn2)[C@H](F)C1 (calculated, gas phase, atoms numbered as in the SMILES, hydrogens last, from a machine-learned potential, ±0.1 kcal/mol)

conformer: shape, ΔE (kcal/mol)
1: C1-Si2-C5-C6 65°; C7-C8-C9-B10 75°; C8-C9-B10-O11 116°; C9-B10-O11-H37 2°; C9-B10-O12-H38 180°; Si2 on C5 equatorial; C9 on C8 equatorial; F19 on C18 equatorial; hydrogen bond O11-H···N17 1.93 Å, 0.00
2: C1-Si2-C5-C6 63°; C7-C8-C9-B10 -70°; C8-C9-B10-O11 -23°; C9-B10-O11-H37 -176°; C9-B10-O12-H38 -2°; Si2 on C5 equatorial; C9 on C8 equatorial; F19 on C18 equatorial; hydrogen bond O12-H···N17 1.97 Å, 0.63
3: C1-Si2-C5-C6 -57°; C7-C8-C9-B10 -174°; C8-C9-B10-O11 70°; C9-B10-O11-H37 4°; C9-B10-O12-H38 8°; Si2 on C5 equatorial; C9 on C8 equatorial; F19 on C18 equatorial; hydrogen bond O11-H···N14 2.19 Å, 2.82
4: C1-Si2-C5-C6 -59°; C7-C8-C9-B10 -56°; C8-C9-B10-O11 -54°; C9-B10-O11-H37 -180°; C9-B10-O12-H38 178°; Si2 on C5 equatorial; C9 on C8 equatorial; F19 on C18 equatorial, 5.58
5: C1-Si2-C5-C6 61°; C7-C8-C9-B10 -72°; C8-C9-B10-O11 172°; C9-B10-O11-H37 178°; C9-B10-O12-H38 -176°; Si2 on C5 equatorial; C9 on C8 equatorial; F19 on C18 equatorial, 5.72